## Enthalpies of homolysis of CS(=O)(=O)CN=CCCN, calculated (gas phase, 298.15 K, ±0.5 kcal/mol)

| bond | radicals formed | enthalpy of homolysis (kcal/mol) |
| --- | --- | --- |
| C-S | C[S](=O)=O + [CH2]N=CCCN | 61.7 |
| C-C | [CH2]C=NCS(C)(=O)=O + [CH2]N | 73.7 |
| C-S | [CH3] + NCCC=NC[S](=O)=O | 73.9 |
| C-N | [CH2]S(C)(=O)=O + [N]=CCCN | 79.3 |
| C-N | [CH2]CC=NCS(C)(=O)=O + [NH2] | 88.0 |
| C-H | CS(=O)(=O)CN=C[CH]CN + [H] | 90.3 |
| C-H | CS(=O)(=O)[CH]N=CCCN + [H] | 93.3 |
| C-H | CS(=O)(=O)CN=CC[CH]N + [H] | 93.5 |
| C-C | [CH]=NCS(C)(=O)=O + [CH2]CN | 96.0 |
| C-H | CS(=O)(=O)CN=[C]CCN + [H] | 98.5 |
| N-H | CS(=O)(=O)CN=CCC[NH] + [H] | 101.8 |
| C-H | [CH2]S(=O)(=O)CN=CCCN + [H] | 104.9 |